Acidities, calculated (gas phase, 298.15 K, ±0.6 kcal/mol)

**O=[N+]([O-])c1ocnc1Cc1snnc1S**

ion formed: atom, deprotonation enthalpy (kcal/mol)
O=[N+]([O-])c1ocnc1Cc1snnc1[S-]: S, 324.6

**OB(O)C#CCc1cn[nH]n1**

OB(O)C#CCc1cn[n-]n1: N, 338.6
[O-]B(O)C#CCc1cn[nH]n1: O, 349.7

**OB(O)C#Cc1nc(C(F)F)ns1**

[O-]B(O)C#Cc1nc(C(F)F)ns1: O, 338.4